Calculated geometry (gas phase, Å, at the energy minimum)

**CO[C@@](N)(O)Cc1ccco1, C7H11NO3**

22
CO[C@@](N)(O)Cc1ccco1
O -1.987 0.488 -1.012
C -0.413 -1.049 0.017
C 0.575 -0.236 0.855
H -1.359 0.896 -4.193
C -0.906 -0.335 -1.185
H -1.250 -1.320 0.659
H 1.792 -1.228 3.722
C -0.495 -0.289 -2.477
H 2.192 0.685 0.427
H -3.092 1.723 -2.253
C -1.376 0.614 -3.156
N 0.144 1.091 1.241
C -2.255 1.051 -2.222
H 1.692 0.456 3.165
H -0.662 1.017 1.849
H 0.093 -1.964 -0.284
O 0.764 -1.005 2.011
H 2.786 -0.695 2.355
C 1.823 -0.579 2.853
H -0.144 1.606 0.418
H 0.338 -0.830 -2.888
O 1.742 -0.098 0.098

Rotational constants (GHz): 3.050, 0.617, 0.587

**Br[C@@H](c1ccccc1)C1CCC1, C11H13Br**

25
Br[C@@H](c1ccccc1)C1CCC1
C 0.839 -0.730 0.459
C 1.092 1.256 -1.076
C 0.951 3.505 -0.223
H 0.649 1.241 2.279
H -0.388 -3.086 1.076
H 1.231 0.576 -1.907
C -0.251 -1.421 -0.318
H 0.672 3.681 1.897
H -2.403 -2.703 -1.205
H 1.240 3.011 -2.293
C 0.774 1.630 1.277
C -2.091 -2.517 -0.179
Br 2.558 -1.598 0.028
H 0.717 -0.922 1.523
C 0.787 3.005 1.062
C 1.106 2.626 -1.292
H -2.193 -0.279 -0.587
H -0.075 -1.312 -1.389
H -1.793 -0.747 1.077
C -0.604 -2.882 0.027
H 0.960 4.572 -0.392
C 0.921 0.745 0.212
H -2.819 -2.952 0.500
C -1.711 -1.034 0.028
H -0.169 -3.667 -0.585

Rotational constants (GHz): 0.853, 0.516, 0.368

**C#CC=C=CCF, C6H5F**

12
C#CC=C=CCF
H 1.951 -0.543 -1.059
H -2.637 3.453 -0.224
C -1.791 1.380 -0.583
C -1.290 0.064 -0.814
H 0.746 -1.199 1.718
C 1.183 -0.630 -0.300
C -0.046 -0.282 -0.568
C 1.597 -1.138 1.044
C -2.246 2.481 -0.395
H -1.975 -0.674 -1.213
F 2.142 -2.409 0.915
H 2.368 -0.503 1.479

Rotational constants (GHz): 11.498, 0.942, 0.914

**C[S@@](=O)/C=C\OCS, C4H8O2S2**

16
C[S@@](=O)/C=C\OCS
C -1.211 -0.582 0.635
H 1.695 -2.566 1.543
S 0.477 3.163 -1.182
H 0.667 -1.460 2.500
H -1.518 1.410 -0.025
H 0.787 1.311 -2.689
H -2.003 -0.588 1.370
O -1.153 -3.126 1.197
H 1.563 -0.845 1.068
C -0.959 0.487 -0.119
C 1.044 -1.695 1.508
H -0.918 1.698 -2.381
O 0.058 0.482 -1.020
S -0.352 -2.125 0.456
C 0.064 1.569 -1.925
H 1.758 2.867 -0.935

Rotational constants (GHz): 4.297, 0.548, 0.529

**C=CC1CCN(C(N)=O)CC1, C8H14N2O**

25
C=CC1CCN(C(N)=O)CC1
C 1.853 -0.109 -0.044
H -2.748 2.735 2.134
C -0.983 -0.458 0.461
H -0.117 -2.420 -2.626
H 2.278 -0.698 0.773
H 2.660 0.257 -0.671
H -1.791 -0.902 1.046
H -2.881 1.229 1.079
C -0.172 0.508 1.317
H 0.191 -1.368 -3.900
O 1.640 0.122 -2.734
N 1.028 -1.003 -0.846
C -0.969 1.645 1.884
H -0.668 -2.235 -0.722
H 0.663 1.652 -0.313
H -1.437 0.081 -0.375
C 0.953 -0.725 -2.191
H 0.325 -2.153 0.721
C 1.023 1.038 0.516
H -0.405 2.338 2.502
C -0.090 -1.561 -0.098
H 0.237 -0.060 2.165
N 0.027 -1.467 -2.912
H 1.647 1.674 1.149
C -2.266 1.878 1.686

Rotational constants (GHz): 2.082, 0.687, 0.634

**FC(F)[C@@H]1CC[C@@H]2NCCC[C@@H]21, C9H15F2N**

27
FC(F)[C@@H]1CC[C@@H]2NCCC[C@@H]21
H 1.401 -1.602 -1.401
H 1.106 1.814 0.887
H -1.168 2.590 0.690
H -1.310 -1.636 -0.056
H 2.197 -2.219 0.722
H 1.722 0.621 -1.077
C 0.748 0.338 -0.669
H 1.568 -0.247 2.540
C 1.679 -0.220 1.455
H -0.407 0.625 -2.485
H 0.040 2.091 -1.634
N -0.611 0.636 1.316
H -2.188 0.174 -0.856
H -2.313 1.854 -1.332
C 0.744 0.778 0.795
F -1.060 -1.711 -2.036
C 0.763 -1.213 -0.605
F -0.355 -3.266 -0.683
C -0.317 1.066 -1.494
H -0.608 0.818 2.311
C -0.555 -1.918 -0.786
H 2.709 0.067 1.237
C -1.680 1.136 -0.809
C -1.531 1.551 0.646
H -2.494 1.515 1.154
C 1.336 -1.559 0.792
H 0.582 -2.083 1.378

Rotational constants (GHz): 1.247, 0.903, 0.662